**Acidities, calculated (isolated molecules, 298.15 K, from a machine-learned potential, ±2 kJ/mol)**

CN(C)c1cnn[nH]1

ion formed: atom; deprotonation enthalpy (kJ/mol)
- CN(C)c1cnn[n-]1: N; 1427.2

CC1COC(S(C)(=O)=O)C1

- [CH2-]S(=O)(=O)C1CC(C)CO1: C; 1531.4
- CC1CO[C-](S(C)(=O)=O)C1: C; 1566.5

CC(CCC#N)P(=O)(O)O

- CC(CCC#N)P(=O)([O-])O: O; 1352.2
- CC(C[CH-]C#N)P(=O)(O)O: C; 1497.4

CC(=O)OC(=O)Cc1ccncc1

- CC(=O)OC(=O)[CH-]c1ccncc1: C; 1385.2
- [CH2-]C(=O)OC(=O)Cc1ccncc1: C; 1459.5